# Computed reaction energies (isolated molecules, 298.15 K, machine-learned potential, ±0.8 kcal/mol)

reaction	type	reaction enthalpy (kcal/mol)	ΔG (kcal/mol)
CS(=O)(=O)CC(=O)Nc1cccc(Br)c1 + C = CCS(C)(=O)=O + O=CNc1cccc(Br)c1	exchange of groups with methane	8.6	5.5
c1cnc2n[nH]cc2c1 + O[N+](=O)[O-] = O=[N+]([O-])c1ccc2c[nH]nc2n1 + O	nitration of the aromatic ring with nitric acid	-28.7	-27.4